Computed tautomers (isolated molecules, 298.15 K, ±0.3 to 0.7 kcal/mol)

tautomer A	tautomer B	ΔH (A to B) (kcal/mol)	ΔG (A to B) (kcal/mol)	B at equilibrium (%)
CC(C)C1CCCC(C(=O)O)O1	CC(C)C1CCCC(=C(O)O)O1	23.9	23.0	<1
Cc1nnnn1C(N)=O	Cc1nnnn1C(=N)O	16.2	16.7	<1
COc1cccc(C(=O)CC(C)C)c1	COc1cccc(C(O)=CC(C)C)c1	11.9	11.6	<1
CC(=O)NC=CBr	C=C(O)NC=CBr	24.4	24.6	<1
CC(=O)NC=CBr	CC(O)=NC=CBr	14.3	14.3	<1
O=[N+]([O-])COC(F)(F)F	[O-][N+](O)=COC(F)(F)F	16.1	15.6	<1
CC(=O)Oc1nc2ccc(C(N)=O)cc2[nH]1	C=C(O)OC1=Nc2cc(=C(N)O)ccc2=N1	52.0	52.7	<1
CC(=O)Oc1nc2ccc(C(N)=O)cc2[nH]1	C=C(O)Oc1nc2cc(C(N)=O)ccc2[nH]1	22.0	22.6	<1
CC(=O)Oc1nc2ccc(C(N)=O)cc2[nH]1	C=C(O)Oc1nc2ccc(C(=N)O)cc2[nH]1	33.2	34.2	<1
CC(=O)Oc1nc2ccc(C(N)=O)cc2[nH]1	CC(=O)Oc1nc2ccc(C(=N)O)cc2[nH]1	11.5	11.8	<1
O=[N+]([O-])c1ccc2nc(Cl)[nH]c2c1	O=[N+]([O-])c1ccc2[nH]c(Cl)nc2c1	0.1	0.1	45
CC(=O)NC1CCC(=O)C(C(N)=O)C1	C=C(O)NC1CCC(=O)C(=C(N)O)C1	27.3	28.3	<1
CC(=O)NC1CCC(=O)C(C(N)=O)C1	CC(O)=NC1CC=C(O)C(C(=N)O)C1	34.2	36.2	<1
CC(=O)NC1CCC(=O)C(C(N)=O)C1	CC(=O)NC1CCC(O)=C(C(N)=O)C1	-2.0	-1.6	94
CC(=O)NC1CCC(=O)C(C(N)=O)C1	C=C(O)NC1CCC(O)=C(C(N)=O)C1	23.4	24.7	<1
C#CCC(=O)c1cccc(SC)c1	C#CC=C(O)c1cccc(SC)c1	2.8	2.9	<1
CC1CCCCC1[N+](=O)[O-]	CC1CCCCC1=[N+]([O-])O	16.1	15.7	<1